Heats of reaction (calculated, isolated molecules, 298.15 K, from a machine-learned potential, ±3 kJ/mol):

{"reaction": "CC(F)[Si](C)(C)C + methane (C) → ethane (CC) + C[Si](C)(C)CF", "heat_of_reaction_kj_per_mol": 26}
{"reaction": "C#Cc1cc(C(=O)O)cc(C(C)(C)C)n1 + methane (C) → C#Cc1cc(C(=O)O)cc(C(C)C)n1 + ethane (CC)", "heat_of_reaction_kj_per_mol": 18}
{"reaction": "CCCC(O)=CCc1ccccc1 + hydrogen ([H][H]) → CCCC(O)CCc1ccccc1", "heat_of_reaction_kj_per_mol": -98}
{"reaction": "C=CC(=C)CCO + hydrogen ([H][H]) → C=CC(C)CCO", "heat_of_reaction_kj_per_mol": -105}
{"reaction": "Nc1cccc(C(=O)OCCO)c1 + chlorine (ClCl) → Nc1cccc(C(=O)OC(Cl)CO)c1 + hydrogen chloride (Cl)", "heat_of_reaction_kj_per_mol": -120}
{"reaction": "COC(=O)C1CC1C=CCF + chlorine (ClCl) → COC(=O)C1CC1C=CC(F)Cl + hydrogen chloride (Cl)", "heat_of_reaction_kj_per_mol": -128}
{"reaction": "O=CCOC(=O)NCCc1ccccc1 + hydroxylamine (NO) → O=C(NCCc1ccccc1)OCC=NO + water (O)", "heat_of_reaction_kj_per_mol": -55}
{"reaction": "CN(C)C(C)(C)CCc1ccccc1 + chlorine (ClCl) → CN(C)C(C)(C)CCc1cccc(Cl)c1 + hydrogen chloride (Cl)", "heat_of_reaction_kj_per_mol": -125}
{"reaction": "OCC(O)CCCl + methane (C) → CC(O)CCCl + methanol (CO)", "heat_of_reaction_kj_per_mol": 28}
{"reaction": "N#Cc1cccc(C(F)(F)F)c1 + water (O) → NC(=O)c1cccc(C(F)(F)F)c1", "heat_of_reaction_kj_per_mol": -78}
{"reaction": "C=CCC(=O)c1cccc(S)c1 + chlorine (ClCl) → C=CCC(=O)c1cc(S)cc(Cl)c1 + hydrogen chloride (Cl)", "heat_of_reaction_kj_per_mol": -120}
{"reaction": "N#CC1=NCCO1 + water (O) → NC(=O)C1=NCCO1", "heat_of_reaction_kj_per_mol": -100}